## Geometry and vibrations (calculated, isolated molecules, Å, at the energy minimum)

### C=C(C)/C=C/C=C\C=C/[C@H]1CO1, C11H14O

Vibrational wavenumbers, cm⁻¹: 27, 46, 60, 61, 139, 150, 202, 206, 216, 260, 310, 357, 388, 421, 500, 512, 565, 570, 706, 711, 767, 815, 842, 847, 865, 880, 908, 950, 962, 991, 997, 1005, 1009, 1041, 1068, 1090, 1122, 1158, 1169, 1191, 1248, 1274, 1282, 1300, 1329, 1351, 1368, 1413, 1423, 1447, 1488, 1490, 1506, 1526, 1610, 1659, 1672, 1685, 3035, 3097, 3108, 3133, 3141, 3147, 3152, 3161, 3168, 3180, 3187, 3194, 3204, 3238
Zero-point energy: 576 kJ/mol
Entropy at 298.15 K (vibrations below 60 cm^-1 counted as 60): 476.2 J/(mol K)
Rotational constants (GHz): 3.781, 0.246, 0.235

26
C=C(C)/C=C/C=C\C=C/[C@H]1CO1
H -3.9623 -4.2134 0.9053
C 2.6664 3.0869 -0.5460
H -1.2792 -3.2019 -1.0515
C 1.0661 1.1557 -0.6800
H -1.9880 -1.4182 2.2809
C -1.8013 -1.5843 1.2243
H -0.7325 -0.9391 -0.4640
O 2.8863 4.2714 -1.3327
C 0.6579 1.1507 0.7102
C 4.0130 3.4770 -0.9775
C -2.5406 -2.6740 0.6037
H -3.5486 -3.1889 2.3890
H 4.6884 3.9281 -0.2618
H -2.5743 -2.0865 -1.4613
H 1.0921 1.8973 1.3612
H 4.4734 2.9422 -1.7992
C -2.3235 -2.9568 -0.8537
H -0.4466 0.4038 2.3194
C 1.9494 2.0042 -1.2366
H 2.3959 3.2992 0.4797
H -2.9398 -3.7915 -1.1787
C -0.2263 0.2896 1.2641
C -0.9230 -0.7813 0.5893
H 2.1719 1.9175 -2.2932
C -3.3983 -3.4000 1.3390
H 0.6237 0.4122 -1.3299

### C=C(C)\C=C/C=C/C=C/[C@H]1CO1, C11H14O

Vibrational wavenumbers, cm⁻¹: 32, 49, 53, 86, 122, 146, 206, 254, 258, 264, 309, 344, 367, 437, 463, 488, 538, 556, 704, 726, 805, 807, 823, 849, 865, 892, 908, 951, 960, 986, 992, 1023, 1033, 1069, 1096, 1114, 1140, 1162, 1175, 1197, 1233, 1272, 1278, 1313, 1323, 1333, 1353, 1405, 1426, 1441, 1477, 1495, 1513, 1528, 1612, 1658, 1664, 1695, 3037, 3105, 3106, 3128, 3134, 3136, 3140, 3146, 3147, 3157, 3160, 3202, 3214, 3238
Zero-point energy: 576 kJ/mol
Entropy at 298.15 K (vibrations below 60 cm^-1 counted as 60): 472.9 J/(mol K)
Rotational constants (GHz): 3.885, 0.233, 0.224

26
C=C(C)\C=C/C=C/C=C/[C@H]1CO1
C 0.5551 -0.3973 -0.1367
H -0.4068 -0.8835 -0.0697
H -1.0828 -4.3045 -0.2946
C 0.5934 0.9496 -0.0486
H 0.3769 3.6482 0.1353
H 2.9292 -2.8668 -0.5564
C -0.5605 3.1077 0.2099
H -1.5379 1.2542 0.1867
H 1.5492 1.4599 -0.1143
O -1.8423 5.1366 -0.3590
H -2.7074 3.3665 0.4288
H 0.7159 -5.7169 -0.5466
H 2.6648 -0.6030 -0.3634
C -1.7722 3.9149 0.3969
C 1.7516 -1.1874 -0.3155
C -0.5390 -3.3630 -0.2704
H -0.7744 5.5940 1.4179
H -0.9140 -2.7309 -1.0754
H -0.7608 -2.8658 0.6739
C 1.3905 -4.8723 -0.5482
C 1.9073 -2.5265 -0.4312
H 2.4470 -5.0750 -0.6563
C 0.9337 -3.6144 -0.4189
C -1.7261 5.2219 1.0587
C -0.5836 1.7683 0.1241
H -2.6068 5.5854 1.5730

### C=C(C)/C=C/C=C/C=C\CC(=O)O, C11H14O2

Vibrational wavenumbers, cm⁻¹: 9, 33, 41, 49, 85, 127, 141, 190, 211, 225, 245, 271, 350, 384, 435, 468, 481, 510, 530, 572, 609, 649, 682, 705, 742, 853, 858, 895, 908, 908, 946, 963, 992, 998, 1021, 1024, 1042, 1068, 1141, 1159, 1183, 1222, 1233, 1268, 1297, 1322, 1322, 1334, 1355, 1399, 1414, 1444, 1452, 1457, 1490, 1505, 1621, 1664, 1669, 1690, 1823, 3030, 3036, 3098, 3099, 3133, 3141, 3143, 3147, 3153, 3160, 3162, 3196, 3238, 3772
Zero-point energy: 587 kJ/mol
Entropy at 298.15 K (vibrations below 60 cm^-1 counted as 60): 505.9 J/(mol K)
Rotational constants (GHz): 2.442, 0.190, 0.177

27
C=C(C)/C=C/C=C/C=C\CC(=O)O
C 1.4001 0.8193 -1.8700
O 4.6187 -2.7450 -2.0839
C -0.4334 1.0216 -0.2459
C -2.2707 1.2603 1.3649
C 4.2457 -1.5198 -2.5102
C -3.1613 0.8053 2.4220
H -4.2041 2.6414 2.5202
H 2.9612 0.6539 -3.2583
H -3.1521 -1.3247 2.1523
H 2.6416 -1.5203 -1.1375
H 1.2002 1.8377 -2.1827
C 2.8016 -1.2505 -2.1808
H 0.7079 -0.7192 -0.4818
H 5.5420 -2.8519 -2.3449
H -4.7756 1.3277 3.6896
C -4.0993 1.6364 2.9054
C -3.0066 -0.5917 2.9467
C -1.2918 0.5237 0.8005
O 4.9949 -0.7804 -3.0894
H 2.2170 -1.9673 -2.7662
C 0.5515 0.2991 -0.8201
H -1.1223 -0.4946 1.1325
H -2.4206 2.2771 1.0156
C 2.3954 0.1575 -2.4821
H -3.7313 -0.7886 3.7329
H -2.0065 -0.7472 3.3532
H -0.6022 2.0400 -0.5822

### C=C(C)/C=C/C=C/C=C/CCl, C10H13Cl

Vibrational wavenumbers, cm⁻¹: 30, 44, 70, 77, 151, 155, 188, 215, 233, 267, 298, 333, 395, 444, 457, 515, 554, 590, 705, 721, 819, 858, 865, 897, 909, 922, 947, 985, 1000, 1024, 1040, 1068, 1100, 1154, 1171, 1192, 1236, 1276, 1300, 1319, 1324, 1330, 1348, 1376, 1416, 1449, 1491, 1491, 1505, 1626, 1668, 1671, 1695, 3036, 3089, 3099, 3134, 3141, 3142, 3144, 3147, 3150, 3152, 3164, 3169, 3238
Zero-point energy: 525 kJ/mol
Entropy at 298.15 K (vibrations below 60 cm^-1 counted as 60): 471.4 J/(mol K)
Rotational constants (GHz): 4.481, 0.194, 0.191

24
C=C(C)/C=C/C=C/C=C/CCl
C -0.8070 0.5367 0.3298
H 0.1848 -1.8029 -0.5491
C 0.9120 -0.9977 -0.5333
H -0.4495 2.5617 0.7432
H -1.5253 -0.2753 0.3228
H -3.7622 3.6676 1.9333
C 0.5298 0.2258 -0.1134
H -3.7430 0.6380 0.2411
Cl 4.7747 -4.0701 -0.8162
C -2.5195 2.1166 1.2041
H 1.9237 -3.3360 -1.4326
C 4.0148 -2.8156 -1.8608
C -2.7802 3.3767 1.5883
H -2.0122 4.1375 1.5617
C 2.6350 -2.5188 -1.4057
H 4.0372 -3.2262 -2.8663
H -3.2812 0.2299 1.8873
H 2.9831 -0.5052 -0.9349
C -3.5772 1.0530 1.2359
C 2.2540 -1.3091 -0.9684
C -1.1845 1.7630 0.7446
H 4.6520 -1.9382 -1.8111
H 1.2585 1.0304 -0.1010
H -4.5178 1.4581 1.6009

### C=C(C)/C=C/C=C/C=C\CCl, C10H13Cl

Vibrational wavenumbers, cm⁻¹: 22, 36, 67, 75, 137, 177, 204, 216, 241, 250, 312, 354, 401, 475, 479, 523, 569, 620, 699, 714, 799, 853, 858, 895, 908, 930, 949, 990, 997, 1013, 1021, 1041, 1068, 1133, 1175, 1200, 1239, 1272, 1285, 1322, 1323, 1335, 1355, 1414, 1440, 1453, 1490, 1500, 1506, 1619, 1663, 1668, 1686, 3036, 3098, 3100, 3134, 3142, 3143, 3147, 3150, 3161, 3163, 3171, 3187, 3239
Zero-point energy: 525 kJ/mol
Entropy at 298.15 K (vibrations below 60 cm^-1 counted as 60): 470.5 J/(mol K)
Rotational constants (GHz): 2.600, 0.235, 0.221

24
C=C(C)/C=C/C=C/C=C\CCl
H -2.0199 1.1486 2.5593
C -0.9701 0.9235 2.7105
H 1.9299 -0.2630 -2.9007
C -0.1093 -0.8481 -3.2297
C -0.7694 -0.3851 -2.0180
C 1.3598 -1.1493 -3.1821
C -0.8567 0.2606 0.3506
C -0.4632 1.1176 3.9410
H 1.5761 -1.9231 -2.4447
Cl 1.8042 2.3809 4.7131
H -1.8312 -0.1750 -2.0996
H 1.7127 -1.4910 -4.1520
C -0.2577 0.4463 1.5461
H -0.3554 -1.3353 -5.2749
H -1.8774 -0.7735 -4.3861
H 0.9843 0.2606 5.2599
H -1.9181 0.4675 0.2548
H 0.8957 -0.4052 -0.7232
C 0.9396 0.8446 4.3453
H -1.1089 1.5084 4.7162
C -0.8192 -0.9946 -4.3604
C -0.1643 -0.2020 -0.8268
H 1.5154 0.3458 3.5750
H 0.8032 0.2408 1.6263

### C=C(C)/C=C/C=C\C=C\CCl, C10H13Cl

Vibrational wavenumbers, cm⁻¹: 29, 41, 66, 87, 149, 156, 192, 213, 216, 257, 315, 348, 428, 450, 466, 533, 544, 661, 703, 722, 789, 856, 864, 880, 909, 918, 958, 989, 1001, 1013, 1034, 1059, 1068, 1106, 1161, 1200, 1248, 1276, 1291, 1318, 1322, 1345, 1358, 1413, 1439, 1460, 1491, 1491, 1506, 1614, 1661, 1673, 1691, 3035, 3088, 3098, 3134, 3143, 3147, 3148, 3150, 3160, 3167, 3171, 3186, 3238
Zero-point energy: 525 kJ/mol
Entropy at 298.15 K (vibrations below 60 cm^-1 counted as 60): 471.1 J/(mol K)
Rotational constants (GHz): 2.227, 0.249, 0.230

24
C=C(C)/C=C/C=C\C=C\CCl
H 0.2576 4.2628 -3.0137
C -0.6273 1.9560 0.7320
H -0.0689 -2.6702 -1.2389
H 1.4548 -2.5330 -0.3729
H -1.1645 -1.6864 2.3133
H -0.2105 4.3080 -0.5033
H -1.0173 2.8234 1.2513
C -0.6288 -1.6998 1.3693
H -1.3552 0.6949 2.2311
C 0.0622 2.2196 -0.5130
H 0.1470 -0.5307 -0.1931
H 0.4906 1.3846 -1.0552
C 0.1943 3.4509 -1.0293
H 0.7511 -4.1263 -0.6669
C 0.5197 -3.0923 -0.4236
C -0.2255 -3.0082 0.8757
C 0.8848 3.7167 -2.3148
Cl 2.3320 4.7559 -2.0598
C -0.8207 0.7400 1.2892
C -0.5238 -4.1081 1.5861
C -0.3875 -0.5274 0.7478
H -1.0603 -4.0371 2.5224
H 1.2346 2.7997 -2.7791
H -0.2385 -5.0931 1.2452